## Geometry (computed, gas phase, Å, at the energy minimum)

19
C6H12O
C 0.4649 0.0687 -1.9389
H 1.4462 0.5070 -1.7599
C 1.0395 0.7473 1.2583
C -0.0896 -0.5698 -0.6712
H -0.7040 0.5481 2.5980
H -0.1989 0.8637 -2.2827
C -1.4558 -1.1955 -0.9219
H -2.1680 -0.4319 -1.2394
H 0.5979 -1.3608 -0.3521
H -0.7954 1.3035 0.2506
H 1.6190 2.1218 2.4760
H 1.9438 0.1908 1.0375
H 0.5552 -0.6632 -2.7418
H -1.4043 -1.9514 -1.7054
C -0.1626 0.4447 0.4415
O 1.2404 2.0904 1.5954
H -1.8463 -1.6627 -0.0181
C -0.1048 0.0017 1.8854
H 0.0228 -1.0524 2.0888
SMILES: CC(C)[C@H]1C[C@@H]1O

29
C12H16O
H -2.1424 -1.3279 -1.4368
H 3.3957 4.1418 -1.4461
H -1.9664 -3.0872 -1.4778
H 0.8533 -0.6602 1.5882
H 2.3260 4.0357 0.7829
H 0.9987 0.8067 -2.7067
H -1.9571 -3.5825 1.5888
H -0.0897 -2.0075 -0.2430
C 2.0434 3.3331 0.0113
C -0.8544 0.4129 0.7182
H 0.6207 2.3293 1.2724
H -1.4821 1.2643 0.9526
C -1.0034 -3.4176 1.0835
C 2.6446 3.3943 -1.2370
C -0.1297 -0.2821 1.8338
C -1.2931 -0.9491 1.1383
H -0.2489 0.0894 2.8407
H 2.7291 2.5153 -3.1971
C 1.3048 1.5208 -1.9556
C 0.7057 1.4674 -0.6972
H -0.2259 -3.3564 1.8447
C -2.1328 -2.2295 -0.8259
C 2.2690 2.4798 -2.2197
C 1.0729 2.3722 0.2938
H -0.8025 -4.2871 0.4577
H -3.1180 -2.3439 -0.3688
H -2.2258 -0.9801 1.6901
O -0.2361 0.4923 -0.5335
C -1.0553 -2.1442 0.2481
SMILES: CC(C)[C@H]1C[C@H]1Oc1ccccc1

24
C7H14O2S
H 0.7898 0.9385 -0.8269
C -1.3672 1.0495 -0.3799
C 0.5629 0.5335 1.3098
S 1.6453 -1.6373 -0.1066
H 1.3364 -3.2728 1.5612
H -2.8937 0.6738 -1.8722
H -0.5630 -1.3339 0.7560
C -1.4684 2.5690 -0.4359
H 2.9987 -3.2119 0.9172
H 1.5977 0.7884 1.4840
C 0.0536 0.6339 -0.0920
H -1.1202 3.0251 0.4904
O 2.7054 -0.7155 -0.4034
C 2.1552 -2.6218 1.2677
H -0.8575 2.9562 -1.2528
C -1.8528 0.4166 -1.6782
C 0.2944 -0.7200 0.5160
H -1.2557 0.7749 -2.5181
H -1.9930 0.6883 0.4435
H -0.1233 0.7418 2.1183
H 2.4579 -1.9694 2.0815
H -1.7635 -0.6688 -1.6475
H -2.4968 2.8846 -0.6090
O 1.1578 -2.5227 -1.1231
SMILES: CC(C)[C@H]1C[C@@H]1S(C)(=O)=O